**Effects of one substituent (computed, isolated molecules, 298.15 K, ±2 kJ/mol)**

Bond dissociation enthalpy

substituent: molecule, product, bond dissociation enthalpy (kJ/mol)
- mercapto: O=CC(S)NC(=O)c1ccccc1, O=C[CH]S + [NH]C(=O)c1ccccc1, 321.4
- phenyl: O=CC(NC(=O)c1ccccc1)c1ccccc1, O=C[CH]c1ccccc1 + [NH]C(=O)c1ccccc1, 327.8
- methoxy: COC(C=O)NC(=O)c1ccccc1, CO[CH]C=O + [NH]C(=O)c1ccccc1, 346.9
- formyl: O=CC(C=O)NC(=O)c1ccccc1, O=C[CH]C=O + [NH]C(=O)c1ccccc1, 357.3
- acetoxy: CC(=O)OC(C=O)NC(=O)c1ccccc1, CC(=O)O[CH]C=O + [NH]C(=O)c1ccccc1, 362.9
- isopropyl: CC(C)C(C=O)NC(=O)c1ccccc1, CC(C)[CH]C=O + [NH]C(=O)c1ccccc1, 364.5
- tert-butyl: CC(C)(C)C(C=O)NC(=O)c1ccccc1, CC(C)(C)[CH]C=O + [NH]C(=O)c1ccccc1, 365.6
- bromo: O=CC(Br)NC(=O)c1ccccc1, O=C[CH]Br + [NH]C(=O)c1ccccc1, 369.0
- H: O=CCNC(=O)c1ccccc1, [CH2]C=O + [NH]C(=O)c1ccccc1, 369.6
- fluoro: O=CC(F)NC(=O)c1ccccc1, O=C[CH]F + [NH]C(=O)c1ccccc1, 371.0
- hydroxymethyl: O=CC(CO)NC(=O)c1ccccc1, O=C[CH]CO + [NH]C(=O)c1ccccc1, 371.8
- methylsulfonyl: CS(=O)(=O)C(C=O)NC(=O)c1ccccc1, CS(=O)(=O)[CH]C=O + [NH]C(=O)c1ccccc1, 390.7

- acetoxy: CCCC(N)COC(C)=O, CCC[C](N)COC(C)=O + [H], 373.6
- dimethylamino: CCCC(N)CN(C)C, CCC[C](N)CN(C)C + [H], 374.2
- mercapto: CCCC(N)CS, CCC[C](N)CS + [H], 379.4
- isopropyl: CCCC(N)CC(C)C, CCC[C](N)CC(C)C + [H], 380.6
- cyclopropyl: CCCC(N)CC1CC1, CCC[C](N)CC1CC1 + [H], 381.1
- H: CCCC(C)N, CCC[C](C)N + [H], 382.1
- methoxycarbonyl: CCCC(N)CC(=O)OC, CCC[C](N)CC(=O)OC + [H], 382.4
- ethyl: CCCC(N)CCC, CCC[C](N)CCC + [H], 382.6
- fluoro: CCCC(N)CF, CCC[C](N)CF + [H], 382.6
- phenyl: CCCC(N)Cc1ccccc1, CCC[C](N)Cc1ccccc1 + [H], 382.7
- carbamoyl: CCCC(N)CC(N)=O, CCC[C](N)CC(N)=O + [H], 383.0
- ethynyl: C#CCC(N)CCC, C#CC[C](N)CCC + [H], 384.5

Deprotonation enthalpy

substituent: molecule, product, deprotonation enthalpy (kJ/mol)
- methylsulfonyl: CS(=O)(=O)COC(=O)C(N)[N+](=O)[O-], CS(=O)(=O)COC(=O)[C-](N)[N+](=O)[O-], 1367.3
- cyano: N#CCOC(=O)C(N)[N+](=O)[O-], N#CCOC(=O)[C-](N)[N+](=O)[O-], 1389.5
- trifluoromethyl: NC(C(=O)OCC(F)(F)F)[N+](=O)[O-], N[C-](C(=O)OCC(F)(F)F)[N+](=O)[O-], 1396.6
- hydroxy: NC(C(=O)OCO)[N+](=O)[O-], N[C-](C(=O)OCO)[N+](=O)[O-], 1401.2
- acetamido: CC(=O)NCOC(=O)C(N)[N+](=O)[O-], CC(=O)NCOC(=O)[C-](N)[N+](=O)[O-], 1405.4
- mercapto: NC(C(=O)OCS)[N+](=O)[O-], N[C-](C(=O)OCS)[N+](=O)[O-], 1406.0
- acetoxy: CC(=O)OCOC(=O)C(N)[N+](=O)[O-], CC(=O)OCOC(=O)[C-](N)[N+](=O)[O-], 1407.7
- aminomethyl: NCCOC(=O)C(N)[N+](=O)[O-], NCCOC(=O)[C-](N)[N+](=O)[O-], 1410.6
- vinyl: C=CCOC(=O)C(N)[N+](=O)[O-], C=CCOC(=O)[C-](N)[N+](=O)[O-], 1417.6
- dimethylamino: CN(C)COC(=O)C(N)[N+](=O)[O-], CN(C)COC(=O)[C-](N)[N+](=O)[O-], 1425.5
- ethyl: CCCOC(=O)C(N)[N+](=O)[O-], CCCOC(=O)[C-](N)[N+](=O)[O-], 1427.0
- methyl: CCOC(=O)C(N)[N+](=O)[O-], CCOC(=O)[C-](N)[N+](=O)[O-], 1429.4